## Bonds broken and formed (computed, gas phase, 298.15 K, bond dissociation enthalpies in kJ/mol, ±2 kJ/mol)

CC(C)c1cnn[nH]1 + C (methane) -> Cc1cnn[nH]1 + CCC (propane); broken C-C in CC(C)c1cnn[nH]1 462.1, C-H in C (methane) 438.0; formed C-C in Cc1cnn[nH]1 473.1, C-H in CCC (propane) 411.8; ΔH 900.1 - 884.9 = 15.2 kJ/mol

CCCOc1cccc(C(F)(F)F)c1 + C (methane) -> CCCCOc1cccc(C(F)(F)F)c1 + [H][H] (hydrogen); broken C-H in CCCOc1cccc(C(F)(F)F)c1 426.1, C-H in C (methane) 438.0; formed C-C in CCCCOc1cccc(C(F)(F)F)c1 374.6, H-H in [H][H] (hydrogen) 435.4; ΔH 864.1 - 810.0 = 54.1 kJ/mol